Conformers (calculated, isolated molecules, atoms numbered as in the SMILES, hydrogens last, ±0.4 kJ/mol)

O=S(=O)(O)O/C=C\CBr

conformer	shape	energy above the lowest (kJ/mol)
1	O1-S2-O4-H10 -57°; O1-S2-O5-C6 175°; S2-O5-C6-C7 -131°; C6-C7-C8-Br9 82°	0.00
2	O1-S2-O4-H10 -172°; O1-S2-O5-C6 162°; S2-O5-C6-C7 104°; C6-C7-C8-Br9 -105°	2.31
3	O1-S2-O4-H10 -161°; O1-S2-O5-C6 -38°; S2-O5-C6-C7 -161°; C6-C7-C8-Br9 -112°	6.58
4	O1-S2-O4-H10 -166°; O1-S2-O5-C6 82°; S2-O5-C6-C7 -144°; C6-C7-C8-Br9 -107°	11.18
5	O1-S2-O4-H10 -155°; O1-S2-O5-C6 62°; S2-O5-C6-C7 174°; C6-C7-C8-Br9 112°	13.89

CC(=O)O[C@H](C)N=[N+]=[N-]

conformer	shape	energy above the lowest (kJ/mol)
1	C1-C2-O4-C5 -179°; C2-O4-C5-C6 -166°; O4-C5-N7-N8 -100°	0.00
2	C1-C2-O4-C5 -178°; C2-O4-C5-C6 -86°; O4-C5-N7-N8 -65°	4.05
3	C1-C2-O4-C5 -177°; C2-O4-C5-C6 -154°; O4-C5-N7-N8 61°	4.42
4	C1-C2-O4-C5 177°; C2-O4-C5-C6 67°; O4-C5-N7-N8 101°	10.98
5	C1-C2-O4-C5 179°; C2-O4-C5-C6 61°; O4-C5-N7-N8 -52°	16.85

CC(=O)[C@H](O)C(=O)CO

conformer	shape	energy above the lowest (kJ/mol)
1	C1-C2-C4-O5 8°; C2-C4-O5-H14 -115°; C2-C4-C6-O7 114°; C4-C6-C8-O9 -21°; C6-C8-O9-H17 70°; hydrogen bond O5-H···O7 1.98 Å; hydrogen bond O9-H···O3 1.92 Å	0.00
2	C1-C2-C4-O5 -172°; C2-C4-O5-H14 -3°; C2-C4-C6-O7 -70°; C4-C6-C8-O9 -178°; C6-C8-O9-H17 -2°; hydrogen bond O5-H···O3 1.96 Å; hydrogen bond O9-H···O7 2.04 Å	0.72
3	C1-C2-C4-O5 15°; C2-C4-O5-H14 -115°; C2-C4-C6-O7 114°; C4-C6-C8-O9 176°; C6-C8-O9-H17 9°; hydrogen bond O5-H···O7 2.00 Å; hydrogen bond O9-H···O7 2.08 Å	6.23

c1ccc(Oc2cccc(CN[C@]34C[C@H]3CCN4)c2)cc1

conformer	shape	energy above the lowest (kJ/mol)
1	C3-C4-O5-C6 40°; C4-O5-C6-C7 -144°; C9-C10-C11-N12 -71°; C10-C11-N12-C13 -65°; C11-N12-C13-C14 160°	0.00
2	C3-C4-O5-C6 -33°; C4-O5-C6-C7 -48°; C9-C10-C11-N12 -73°; C10-C11-N12-C13 -55°; C11-N12-C13-C14 -70°	3.82
3	C3-C4-O5-C6 -148°; C4-O5-C6-C7 44°; C9-C10-C11-N12 -140°; C10-C11-N12-C13 -175°; C11-N12-C13-C14 152°	6.18
4	C3-C4-O5-C6 -149°; C4-O5-C6-C7 46°; C9-C10-C11-N12 74°; C10-C11-N12-C13 57°; C11-N12-C13-C14 133°	10.73
5	C3-C4-O5-C6 32°; C4-O5-C6-C7 -136°; C9-C10-C11-N12 -114°; C10-C11-N12-C13 72°; C11-N12-C13-C14 -88°	11.28

O=S(=O)(Nc1ccccc1)c1ccc(OCCl)o1

conformer	shape	energy above the lowest (kJ/mol)
1	O1-S2-N4-C5 -170°; S2-N4-C5-C6 -64°; O1-S2-C11-C12 7°; C13-C14-O15-C16 126°; C14-O15-C16-Cl17 -74°	0.00
2	O1-S2-N4-C5 -167°; S2-N4-C5-C6 112°; O1-S2-C11-C12 -138°; C13-C14-O15-C16 6°; C14-O15-C16-Cl17 -77°	2.01
3	O1-S2-N4-C5 -168°; S2-N4-C5-C6 118°; O1-S2-C11-C12 1°; C13-C14-O15-C16 -172°; C14-O15-C16-Cl17 75°	5.71
4	O1-S2-N4-C5 58°; S2-N4-C5-C6 -61°; O1-S2-C11-C12 141°; C13-C14-O15-C16 7°; C14-O15-C16-Cl17 -76°	8.79
5	O1-S2-N4-C5 166°; S2-N4-C5-C6 -121°; O1-S2-C11-C12 134°; C13-C14-O15-C16 -148°; C14-O15-C16-Cl17 165°	16.23

CN(C)[C@H]1CCC[C@@H]1C=[N+]=[N-]

conformer	shape	energy above the lowest (kJ/mol)
1	C1-N2-C4-C5 177°; C7-C8-C9-N10 119°	0.00
2	C1-N2-C4-C5 56°; C7-C8-C9-N10 -94°	0.69
3	C1-N2-C4-C5 -55°; C7-C8-C9-N10 28°	2.28
4	C1-N2-C4-C5 -171°; C7-C8-C9-N10 -8°	2.41